Heats of reaction (computed, gas phase, 298.15 K, ±0.6 kcal/mol)

reaction	type	ΔH (kcal/mol)
NN1CCC(Br)CC1 + ammonia (N) = NC1CCN(N)CC1 + hydrogen bromide (Br)	exchange of bromine for amino	5.3
NN1CCC(Br)CC1 + chlorine (ClCl) = NN1CCC(Br)C(Cl)C1 + hydrogen chloride (Cl)	chlorination of a saturated carbon	-29.1
NN1CCC(Br)CC1 = NN1CC=CCC1 + hydrogen bromide (Br)	loss of hydrogen bromide	18.7
NN1CCC(Br)CC1 + chlorine (ClCl) = NN1CCC(Br)CC1Cl + hydrogen chloride (Cl)	chlorination of a saturated carbon	-36.0
NN1CCC(Br)CC1 + hydrogen chloride (Cl) = NN1CCC(Cl)CC1 + hydrogen bromide (Br)	exchange of bromine for chlorine	1.9
NN1CCC(C=O)CC1 + water (O) = NN1CCC(C(O)O)CC1	hydration of the carbonyl group	-7.5
NN1CCC(C=O)CC1 + chlorine (ClCl) = NN1CCC(C=O)C(Cl)C1 + hydrogen chloride (Cl)	chlorination of a saturated carbon	-29.8
NN1CCC(C=O)CC1 + hydrogen ([H][H]) = NN1CCC(CO)CC1	hydrogenation of the C=O bond	-17.1
NN1CCC(C=O)CC1 + methanol (CO) = COC(O)C1CCN(N)CC1	addition of methanol to the carbonyl group	-11.8
NN1CCC(C=O)CC1 + methylamine (CN) = CN=CC1CCN(N)CC1 + water (O)	imine formation with methylamine	-5.1
NN1CCC(C=O)CC1 + hydroxylamine (NO) = NN1CCC(C=NO)CC1 + water (O)	oxime formation	-13.1
NN1CCC(C=O)CC1 + hydrogen cyanide (C#N) = N#CC(O)C1CCN(N)CC1	addition of hydrogen cyanide to the carbonyl group	-14.0
NN1CCC(C=O)CC1 + chlorine (ClCl) = NN1CCC(Cl)(C=O)CC1 + hydrogen chloride (Cl)	chlorination of a saturated carbon	-30.9
NN1CCC(F)CC1 + chlorine (ClCl) = NN1CCC(F)(Cl)CC1 + hydrogen chloride (Cl)	chlorination of a saturated carbon	-32.8
NN1CCC(F)CC1 + chlorine (ClCl) = NN1CCC(F)CC1Cl + hydrogen chloride (Cl)	chlorination of a saturated carbon	-35.4
NN1CCC(O)CC1 = NN1CCC(=O)CC1 + hydrogen ([H][H])	loss of hydrogen from the alcohol	15.3
NN1CCC(O)CC1 = NN1CC=CCC1 + water (O)	loss of water	11.2
NN1CCC(O)CC1 + chlorine (ClCl) = NN1CCC(O)CC1Cl + hydrogen chloride (Cl)	chlorination of a saturated carbon	-35.9
NN1CCC(O)CC1 + chlorine (ClCl) = NN1CCC(O)(Cl)CC1 + hydrogen chloride (Cl)	chlorination of a saturated carbon	-36.0
NN1CCC(S)CC1 + chlorine (ClCl) = NN1CCC(S)(Cl)CC1 + hydrogen chloride (Cl)	chlorination of a saturated carbon	-31.2
NN1CCC(S)CC1 + chlorine (ClCl) = NN1CCC(S)C(Cl)C1 + hydrogen chloride (Cl)	chlorination of a saturated carbon	-32.0
OC1CCN(Br)CC1 = O=C1CCN(Br)CC1 + hydrogen ([H][H])	loss of hydrogen from the alcohol	15.8
OC1CCN(Br)CC1 + chlorine (ClCl) = OC1CCN(Br)C(Cl)C1 + hydrogen chloride (Cl)	chlorination of a saturated carbon	-28.7
OC1CCN(Br)CC1 + chlorine (ClCl) = OC1CCN(Br)CC1Cl + hydrogen chloride (Cl)	chlorination of a saturated carbon	-31.8
OC1CCN(Br)CC1 = BrN1CC=CCC1 + water (O)	loss of water	11.3